**Calculated conformers (isolated molecules, atoms numbered as in the SMILES, hydrogens last, ±0.1 kcal/mol)**

N#Cc1ccc2cc(NO)ccc2c1Cl:

conformer,shape,ΔE (kcal/mol)
1,C7-C8-N9-O10 -20°; C8-N9-O10-H20 122°,0.00
2,C7-C8-N9-O10 -150°; C8-N9-O10-H20 -125°,0.88

COCN[C@@H](C(=O)O)c1ccc(C#N)cc1:

conformer,shape,ΔE (kcal/mol)
1,C1-O2-C3-N4 -67°; O2-C3-N4-C5 -54°; C3-N4-C5-C6 156°; N4-C5-C6-O7 -12°; C5-C6-O8-H24 178°,0.00
2,C1-O2-C3-N4 -81°; O2-C3-N4-C5 -55°; C3-N4-C5-C6 79°; N4-C5-C6-O7 36°; C5-C6-O8-H24 -177°,0.64
3,C1-O2-C3-N4 176°; O2-C3-N4-C5 -55°; C3-N4-C5-C6 84°; N4-C5-C6-O7 36°; C5-C6-O8-H24 -177°,1.83
4,C1-O2-C3-N4 -178°; O2-C3-N4-C5 57°; C3-N4-C5-C6 67°; N4-C5-C6-O7 19°; C5-C6-O8-H24 -176°,1.88
5,C1-O2-C3-N4 175°; O2-C3-N4-C5 -57°; C3-N4-C5-C6 171°; N4-C5-C6-O7 141°; C5-C6-O8-H24 -178°,1.99

CO[C@@](O)(CCl)c1ccc(Cl)cc1:

conformer,shape,ΔE (kcal/mol)
1,C1-O2-C3-O4 55°; O2-C3-O4-H17 69°; O2-C3-C5-Cl6 -68°; O2-C3-C7-C8 141°,0.00
2,C1-O2-C3-O4 -64°; O2-C3-O4-H17 -67°; O2-C3-C5-Cl6 55°; O2-C3-C7-C8 -21°,2.10
3,C1-O2-C3-O4 60°; O2-C3-O4-H17 66°; O2-C3-C5-Cl6 -178°; O2-C3-C7-C8 -42°,2.16
4,C1-O2-C3-O4 60°; O2-C3-O4-H17 56°; O2-C3-C5-Cl6 61°; O2-C3-C7-C8 146°,3.05
5,C1-O2-C3-O4 55°; O2-C3-O4-H17 -88°; O2-C3-C5-Cl6 61°; O2-C3-C7-C8 -25°,4.05

CP(C)N1CCN(C(=O)Nc2cc3nccnc3cc2O)C1:

conformer,shape,ΔE (kcal/mol)
1,C1-P2-N4-C5 36°; C6-N7-C8-O9 169°; N7-C8-N10-C11 -166°; C8-N10-C11-C12 137°; C19-C20-O21-H38 -148°; hydrogen bond O21-H···O9 1.65 Å,0.00
2,C1-P2-N4-C5 -62°; C6-N7-C8-O9 -172°; N7-C8-N10-C11 168°; C8-N10-C11-C12 -136°; C19-C20-O21-H38 148°; hydrogen bond O21-H···O9 1.66 Å,0.37
3,C1-P2-N4-C5 -63°; C6-N7-C8-O9 9°; N7-C8-N10-C11 -168°; C8-N10-C11-C12 136°; C19-C20-O21-H38 -147°; hydrogen bond O21-H···O9 1.66 Å,0.43
4,C1-P2-N4-C5 62°; C6-N7-C8-O9 -4°; N7-C8-N10-C11 -166°; C8-N10-C11-C12 136°; C19-C20-O21-H38 -149°; hydrogen bond O21-H···O9 1.65 Å,0.48

C=C[C@@H]1CC[C@@H](OC(F)(F)F)[C@@H](B(O)O)C1:

conformer,shape,ΔE (kcal/mol)
1,C1-C2-C3-C4 -120°; C5-C6-O7-C8 -111°; C6-O7-C8-F9 178°; C6-C12-B13-O14 149°; C12-B13-O14-H27 176°; C2 on C3 equatorial; O7 on C6 equatorial; B13 on C12 axial; hydrogen bond O15-H···O7 1.99 Å,0.00
2,C1-C2-C3-C4 -118°; C5-C6-O7-C8 -155°; C6-O7-C8-F9 171°; C6-C12-B13-O14 -81°; C12-B13-O14-H27 4°; C2 on C3 equatorial; O7 on C6 equatorial; B13 on C12 axial,2.62
3,C1-C2-C3-C4 -119°; C5-C6-O7-C8 -97°; C6-O7-C8-F9 178°; C6-C12-B13-O14 -58°; C12-B13-O14-H27 178°; C2 on C3 axial; O7 on C6 axial; B13 on C12 equatorial,3.37
4,C1-C2-C3-C4 -118°; C5-C6-O7-C8 -130°; C6-O7-C8-F9 63°; C6-C12-B13-O14 -126°; C12-B13-O14-H27 -178°; C2 on C3 equatorial; O7 on C6 equatorial; B13 on C12 axial,5.90
5,C1-C2-C3-C4 -122°; C5-C6-O7-C8 -94°; C6-O7-C8-F9 -65°; C6-C12-B13-O14 -176°; C12-B13-O14-H27 -1°; C2 on C3 axial; O7 on C6 axial; B13 on C12 equatorial,6.18

C=C[C@@H]1CC[C@@H](OC(F)(F)F)[C@H](B(O)O)C1:

conformer,shape,ΔE (kcal/mol)
1,C1-C2-C3-C4 -120°; C5-C6-O7-C8 -97°; C6-O7-C8-F9 -62°; C6-C12-B13-O14 59°; C12-B13-O14-H27 -6°; C2 on C3 equatorial; O7 on C6 equatorial; B13 on C12 equatorial; hydrogen bond O14-H···O7 2.18 Å,0.00
2,C1-C2-C3-C4 -121°; C5-C6-O7-C8 -97°; C6-O7-C8-F9 -65°; C6-C12-B13-O14 129°; C12-B13-O14-H27 178°; C2 on C3 equatorial; O7 on C6 equatorial; B13 on C12 equatorial,0.38
3,C1-C2-C3-C4 2°; C5-C6-O7-C8 -96°; C6-O7-C8-F9 -64°; C6-C12-B13-O14 -51°; C12-B13-O14-H27 179°; C2 on C3 equatorial; O7 on C6 equatorial; B13 on C12 equatorial,0.77
4,C1-C2-C3-C4 122°; C5-C6-O7-C8 -96°; C6-O7-C8-F9 176°; C6-C12-B13-O14 133°; C12-B13-O14-H27 178°; C2 on C3 equatorial; O7 on C6 equatorial; B13 on C12 equatorial,0.81